**Computed effects of one substituent (isolated molecules, 298.15 K, machine-learned potential, ±2 kJ/mol)**

**Bond dissociation enthalpy**

| substituent | molecule | product | bond dissociation enthalpy (kJ/mol) |
| --- | --- | --- | --- |
| methylthio | CSc1cscc1C(=O)O | CSc1cs[c]c1C(=O)O + [H] | 493 |
| tert-butyl | CC(C)(C)c1cscc1C(=O)O | CC(C)(C)c1cs[c]c1C(=O)O + [H] | 494 |
| carbamoyl | NC(=O)c1cscc1C(=O)O | NC(=O)c1cs[c]c1C(=O)O + [H] | 494 |
| isopropyl | CC(C)c1cscc1C(=O)O | CC(C)c1cs[c]c1C(=O)O + [H] | 496 |
| hydroxymethyl | O=C(O)c1cscc1CO | O=C(O)c1[c]scc1CO + [H] | 497 |
| chloro | O=C(O)c1cscc1Cl | O=C(O)c1[c]scc1Cl + [H] | 497 |
| amino | Nc1cscc1C(=O)O | Nc1cs[c]c1C(=O)O + [H] | 497 |
| acetoxy | CC(=O)Oc1cscc1C(=O)O | CC(=O)Oc1cs[c]c1C(=O)O + [H] | 497 |
| methylsulfonyl | CS(=O)(=O)c1cscc1C(=O)O | CS(=O)(=O)c1cs[c]c1C(=O)O + [H] | 498 |
| carboxy | O=C(O)c1cscc1C(=O)O | O=C(O)c1[c]scc1C(=O)O + [H] | 498 |
| acetamido | CC(=O)Nc1cscc1C(=O)O | CC(=O)Nc1cs[c]c1C(=O)O + [H] | 498 |
| aminomethyl | NCc1cscc1C(=O)O | NCc1cs[c]c1C(=O)O + [H] | 498 |

| substituent | molecule | product | bond dissociation enthalpy (kJ/mol) |
| --- | --- | --- | --- |
| dimethylamino | CN(C)c1ccc(CF)cc1 | CN(C)c1c[c]c(CF)cc1 + [H] | 469 |
| 2-hydroxyethyl | OCCc1ccc(CF)cc1 | OCCc1c[c]c(CF)cc1 + [H] | 471 |
| carbamoyl | NC(=O)c1ccc(CF)cc1 | NC(=O)c1c[c]c(CF)cc1 + [H] | 472 |
| dihydroxyboryl | OB(O)c1ccc(CF)cc1 | OB(O)c1c[c]c(CF)cc1 + [H] | 473 |
| trifluoromethyl | FCc1ccc(C(F)(F)F)cc1 | FCc1[c]cc(C(F)(F)F)cc1 + [H] | 474 |
| cyano | N#Cc1ccc(CF)cc1 | N#Cc1c[c]c(CF)cc1 + [H] | 474 |
| nitro | O=[N+]([O-])c1ccc(CF)cc1 | O=[N+]([O-])c1c[c]c(CF)cc1 + [H] | 474 |

**Deprotonation enthalpy**

| substituent | molecule | product | deprotonation enthalpy (kJ/mol) |
| --- | --- | --- | --- |
| cyano | CN(C)CNC(=O)C(N)C#N | CN(C)CNC(=O)C([NH-])C#N | 1508 |
| methoxycarbonyl | COC(=O)C(N)C(=O)NCN(C)C | COC(=O)C([NH-])C(=O)NCN(C)C | 1550 |
| methoxy | COC(N)C(=O)NCN(C)C | COC([NH-])C(=O)NCN(C)C | 1559 |
| benzyl | CN(C)CNC(=O)C(N)Cc1ccccc1 | CN(C)CNC(=O)C([NH-])Cc1ccccc1 | 1559 |
| 4-methoxyphenyl | COc1ccc(C(N)C(=O)NCN(C)C)cc1 | COc1ccc(C([NH-])C(=O)NCN(C)C)cc1 | 1560 |
| amino | CN(C)CNC(=O)C(N)N | CN(C)CNC(=O)C([NH-])N | 1565 |
| allyl | C=CCC(N)C(=O)NCN(C)C | C=CCC([NH-])C(=O)NCN(C)C | 1566 |
| acetamido | CC(=O)NC(N)C(=O)NCN(C)C | CC(=O)NC([NH-])C(=O)NCN(C)C | 1568 |
| dimethylamino | CN(C)CNC(=O)C(N)N(C)C | CN(C)CNC(=O)C([NH-])N(C)C | 1571 |
| hydroxy | CN(C)CNC(=O)C(N)O | CN(C)CNC(=O)C([NH-])O | 1572 |
| aminomethyl | CN(C)CNC(=O)C(N)CN | CN(C)CNC(=O)C([NH-])CN | 1572 |
| ethyl | CCC(N)C(=O)NCN(C)C | CCC([NH-])C(=O)NCN(C)C | 1578 |